## Electron affinities of radicals, calculated (isolated molecules, 298.15 K, ±0.5 kcal/mol)

radical	anion	electron affinity (kcal/mol)
[C]#CCC=CO[Si](C)(C)C	[C-]#CCC=CO[Si](C)(C)C	69.9
COC(N)C(Cc1ncncc1C=N[O])OCC(=O)c1nnco1	COC(N)C(Cc1ncncc1C=N[O-])OCC(=O)c1nnco1	58.8
COC(N)C(Cc1ncncc1C=NO)O[CH]C(=O)c1nnco1	COC(N)C(Cc1ncncc1C=NO)O[CH-]C(=O)c1nnco1	64.5
[CH2]S(=O)(=O)c1cc[nH]c1	[CH2-]S(=O)(=O)c1cc[nH]c1	47.0
CS(=O)(=O)C1=C[N]C=C1	CS(=O)(=O)c1cc[n-]c1	74.8
CC(C)OC(=O)[CH]CN	CC(C)OC(=O)[CH-]CN	41.6
CC(C)OC(=O)CC[NH]	CC(C)OC(=O)CC[NH-]	23.2